## Tautomers, calculated (gas phase, 298.15 K, ±2 kJ/mol)

| tautomer A | tautomer B | ΔH (A to B) (kJ/mol) | ΔG (A to B) (kJ/mol) |
| --- | --- | --- | --- |
| CS(=O)(=O)COC(O)=NC=CO | CS(=O)(=O)COC(=O)NCC=O | -98.5 | -97.1 |
| CS(=O)(=O)COC(=O)NC=CO | CS(=O)(=O)COC(=O)NCC=O | -41.3 | -40.3 |
| CS(=O)(=O)COC(O)=NCC=O | CS(=O)(=O)COC(=O)NCC=O | -79.5 | -80.0 |
| CCOC(C)c1cc(=O)cn[nH]1 | CCOC(C)c1cc(O)cnn1 | 22.5 | 21.5 |
| CCOC(C)C1=NN=CC(=O)C1 | CCOC(C)c1cc(O)cnn1 | -70.0 | -67.8 |